**Geometry, computed (gas phase, Å, at the energy minimum)**

C=Cc1ccc(COCC)nn1, C9H12N2O:

24
C9H12N2O
C 2.8347 -3.9622 -1.1895
H -2.5670 2.9978 0.0950
H -2.1676 2.7593 1.8015
C -1.5804 0.6401 0.4413
H -0.1098 4.1462 1.5130
C -0.6351 -0.4665 0.0745
H 3.2548 -4.9281 -1.4242
H 2.5340 -1.2420 -0.7311
H -1.5537 5.0597 1.0600
H -2.0200 0.4237 1.4215
C 1.5387 -3.8401 -0.8924
H 1.1222 0.7548 -0.1344
H -0.5070 4.3817 -0.1928
N -1.1904 -1.6728 0.0230
H 3.5093 -3.1176 -1.2088
C 0.7180 -0.2437 -0.1901
C 0.8501 -2.5886 -0.5577
N -0.4534 -2.7322 -0.2925
O -0.8880 1.8631 0.4604
C -0.9261 4.2101 0.7965
C 1.4802 -1.3384 -0.5143
H 0.8947 -4.7096 -0.8828
C -1.7383 2.9394 0.8096
H -2.3998 0.6659 -0.2857

Rotational constants (GHz): 3.197, 0.376, 0.338

N#Cc1ccc(O[C@H]2CCN[C@H](S(N)(=O)=O)C2)cc1, C12H15N3O3S:

34
C12H15N3O3S
C 2.0141 0.6449 -1.3180
H -0.4700 0.8944 1.0577
H 3.1875 -0.6614 -0.0820
H 0.3767 2.1848 0.2109
H 3.2191 2.0972 0.8354
N 2.7359 -0.3842 3.5806
H -4.4823 -0.0987 -3.1616
C 3.1314 0.4022 -0.3085
H 2.1736 0.0364 -2.2081
H 2.5934 0.2782 4.3294
C -1.8491 -0.9544 -0.4538
H -1.1357 -1.2096 0.3145
C 0.6884 0.2864 -0.6836
C -5.3633 -1.8316 -1.3306
C -3.1129 -1.5312 -0.4116
H -2.2228 0.9298 -3.2438
C 0.4598 1.1495 0.5498
C -1.5352 -0.0687 -1.4850
N -6.4146 -2.3172 -1.2937
H 1.9918 1.6935 -1.6263
O -0.3322 0.5380 -1.6478
H -3.3579 -2.2204 0.3832
C -3.7452 -0.3345 -2.4082
O 1.6923 -1.5401 1.6703
C -2.4915 0.2405 -2.4570
H 4.0934 0.7007 -0.7204
H 1.5389 1.8734 2.2685
H 3.6221 -0.2683 3.1071
H 0.6957 -0.7727 -0.4254
N 2.9587 1.1285 0.9559
O 0.2905 -0.3045 3.3105
S 1.4846 -0.4225 2.5371
C 1.6301 1.0712 1.5355
C -4.0650 -1.2296 -1.3811

Rotational constants (GHz): 0.702, 0.177, 0.150

CC(C)(C)C[C@H](CC=O)C1CCC1, C12H22O:

35
C12H22O
C -2.9933 -1.5771 -0.3647
H 2.0433 -1.3059 -0.8088
H -2.7272 -2.0554 -1.3086
H 0.0366 -2.0151 1.2301
H -3.5396 -2.3026 0.2400
C 0.2316 0.5880 0.0300
H -1.3005 -0.0818 2.2492
H -3.6641 -0.7448 -0.5839
C 2.7194 1.2446 -0.6462
H -2.7049 -1.1419 2.3017
C -2.1634 -0.4284 1.6786
C -1.7441 -1.0918 0.3684
C -0.1181 1.9553 0.6160
H -2.8242 0.4216 1.4970
C 3.3028 0.2576 -1.6789
H -1.7073 0.6400 -0.9190
H 0.6235 3.4804 2.0338
O 1.5331 1.7254 2.3562
C -0.8590 -2.2991 0.6776
C -1.0008 -0.1156 -0.5581
H -0.1087 2.7280 -0.1602
H -0.5476 -2.7961 -0.2428
H 2.9665 0.9426 0.3705
C 0.7571 2.4211 1.7465
H 0.6500 -0.0199 0.8360
H -0.6942 -0.6860 -1.4400
C 1.3088 0.7335 -1.0310
H 0.9200 1.3283 -1.8650
H 2.9363 2.3050 -0.7669
H 1.5866 -0.9864 -2.4955
H 4.2270 -0.2551 -1.4240
H -1.1354 1.9724 1.0212
C 1.9850 -0.5416 -1.5857
H 3.4109 0.7231 -2.6575
H -1.4063 -3.0223 1.2841

Rotational constants (GHz): 0.990, 0.548, 0.413